Computed deprotonation enthalpies of CCCNC(=O)CSC (gas phase, 298.15 K, machine-learned potential, ±0.5 kcal/mol)

ion formed: atom; deprotonation enthalpy (kcal/mol)
- CCC[N-]C(=O)CSC: N; 356.4
- CCCNC(=O)[CH-]SC: C; 363.4